**Deprotonation enthalpies (computed, isolated molecules, 298.15 K, ±0.5 kcal/mol)**

Oc1cc2cccc(Cl)c2[nH]1:

| ion formed | atom | deprotonation enthalpy (kcal/mol) |
| --- | --- | --- |
| [O-]c1cc2cccc(Cl)c2[nH]1 | O | 330.7 |
| Oc1cc2cccc(Cl)c2[n-]1 | N | 337.8 |

Fc1cc(F)[nH]n1:

| ion formed | atom | deprotonation enthalpy (kcal/mol) |
| --- | --- | --- |
| Fc1cc(F)[n-]n1 | N | 337.7 |

CC(C)(C)C1CCNCC1:

| ion formed | atom | deprotonation enthalpy (kcal/mol) |
| --- | --- | --- |
| CC(C)(C)C1CC[N-]CC1 | N | 389.0 |